## Calculated conformers of C1CC[C@@H]2CCS[C@@]23NCCC[C@H]3C1 (isolated molecules, atoms numbered as in the SMILES, hydrogens last, machine-learned potential, ±0.1 kcal/mol)

{"conformer": "1", "shape": "S7 on C8 axial; C4 on C8 equatorial; C14 on C13 axial", "energy_above_the_lowest_kcal_per_mol": 0.00}
{"conformer": "2", "shape": "differs in other angles", "energy_above_the_lowest_kcal_per_mol": 0.51}
{"conformer": "3", "shape": "S7 on C8 equatorial; C4 on C8 axial; C14 on C13 equatorial", "energy_above_the_lowest_kcal_per_mol": 1.86}
{"conformer": "4", "shape": "differs in other angles", "energy_above_the_lowest_kcal_per_mol": 2.62}
{"conformer": "5", "shape": "differs in other angles", "energy_above_the_lowest_kcal_per_mol": 4.00}